Computed conformers of C=CCCSCc1ccco1 (gas phase, atoms numbered as in the SMILES, hydrogens last, ±0.004 eV):

conformer  shape                                                                                      ΔE (eV)
1          C1-C2-C3-C4 116°; C2-C3-C4-S5 -178°; C3-C4-S5-C6 92°; C4-S5-C6-C7 -54°; S5-C6-C7-C8 109°   0.000
2          C1-C2-C3-C4 117°; C2-C3-C4-S5 179°; C3-C4-S5-C6 -68°; C4-S5-C6-C7 -55°; S5-C6-C7-C8 107°   0.008
3          C1-C2-C3-C4 114°; C2-C3-C4-S5 179°; C3-C4-S5-C6 67°; C4-S5-C6-C7 50°; S5-C6-C7-C8 76°      0.013
4          C1-C2-C3-C4 131°; C2-C3-C4-S5 -53°; C3-C4-S5-C6 -60°; C4-S5-C6-C7 -58°; S5-C6-C7-C8 109°   0.026
5          C1-C2-C3-C4 -120°; C2-C3-C4-S5 -63°; C3-C4-S5-C6 -67°; C4-S5-C6-C7 -53°; S5-C6-C7-C8 -78°  0.035